Calculated positions (Å), relaxed molecules. Atoms in the order of the SMILES, hydrogens last

atom,x (Å),y (Å),z (Å)
C1,-2.633,2.950,-0.964
O2,-1.325,2.560,-1.342
C3,-0.806,1.464,-0.741
C4,-1.477,0.700,0.214
C5,-0.846,-0.405,0.766
C6,0.443,-0.765,0.381
C7,1.069,-1.954,0.996
O8,0.498,-2.628,1.835
C9,2.470,-2.359,0.577
O10,2.878,-3.506,1.260
C11,1.103,0.011,-0.580
C12,0.488,1.114,-1.136
H13,-3.358,2.169,-1.199
H14,-2.681,3.183,0.100
H15,-2.856,3.840,-1.541
H16,-2.477,0.954,0.529
H17,-1.349,-1.008,1.509
H18,3.152,-1.527,0.780
H19,2.478,-2.533,-0.504
H20,2.136,-3.735,1.837
H21,2.105,-0.244,-0.897
H22,0.985,1.723,-1.877

Bonds of each atom but hydrogen, with their lengths:
C1: O2 1.416, H13 1.091, H14 1.090, H15 1.084
O2: C1 1.416, C3 1.353
C3: O2 1.353, C4 1.395, C12 1.397
C4: C3 1.395, C5 1.387, H16 1.079
C5: C4 1.387, C6 1.393, H17 1.081
C6: C5 1.393, C7 1.478, C11 1.400
C7: C6 1.478, O8 1.218, C9 1.517
O8: C7 1.218
C9: C7 1.517, O10 1.396, H18 1.095, H19 1.095
O10: C9 1.396, H20 0.967
C11: C6 1.400, C12 1.380, H21 1.081
C12: C3 1.397, C11 1.380, H22 1.080

Double bond: C7=O8
Aromatic bonds: C3:C4, C3:C12, C4:C5, C5:C6, C6:C11, C11:C12

SMILES: COc1ccc(C(=O)CO)cc1

atom,x (Å),y (Å),z (Å)
C1,-1.427,-1.371,-0.621
S2,-0.660,0.075,-1.251
O3,-1.544,1.170,-1.080
O4,-0.048,-0.199,-2.508
N5,0.653,0.262,-0.229
C6,0.538,0.554,1.102
O7,-0.477,0.515,1.749
N8,1.766,0.791,1.757
F9,2.746,1.260,0.862
H10,-2.317,-1.524,-1.227
H11,-0.740,-2.206,-0.723
H12,-1.694,-1.183,0.415
H13,1.549,0.326,-0.688
H14,1.652,1.532,2.440

Bonds of each atom but hydrogen, with their lengths:
C1: S2 1.754, H10 1.088, H11 1.086, H12 1.086
S2: C1 1.754, O3 1.418, O4 1.425, N5 1.674
O3: S2 1.418
O4: S2 1.425
N5: S2 1.674, C6 1.367, H13 1.009
C6: N5 1.367, O7 1.204, N8 1.412
O7: C6 1.204
N8: C6 1.412, F9 1.408, H14 1.014
F9: N8 1.408

Double bonds: S2=O3, S2=O4, C6=O7

SMILES: CS(=O)(=O)NC(=O)NF

atom,x (Å),y (Å),z (Å)
C1,1.575,-0.905,1.513
C2,1.354,-0.922,0.197
C3,1.535,-2.144,-0.651
C4,1.003,0.329,-0.520
C5,-0.205,0.867,-0.720
C6,-0.438,2.162,-1.438
S7,-1.679,0.042,-0.163
C8,-1.792,0.465,1.548
O9,-1.502,-1.377,-0.256
O10,-2.780,0.669,-0.838
H11,1.879,-1.803,2.034
H12,1.467,0.000,2.093
H13,2.257,-1.953,-1.448
H14,1.888,-2.981,-0.053
H15,0.588,-2.411,-1.117
H16,1.845,0.871,-0.945
H17,-1.081,2.014,-2.303
H18,0.514,2.579,-1.758
H19,-0.938,2.884,-0.791
H20,-2.743,0.059,1.889
H21,-1.786,1.547,1.649
H22,-0.962,0.007,2.076

Bonds of each atom but hydrogen, with their lengths:
C1: C2 1.335, H11 1.082, H12 1.080
C2: C1 1.335, C3 1.498, C4 1.484
C3: C2 1.498, H13 1.092, H14 1.088, H15 1.089
C4: C2 1.484, C5 1.337, H16 1.088
C5: C4 1.337, C6 1.499, S7 1.779
C6: C5 1.499, H17 1.088, H18 1.087, H19 1.091
S7: C5 1.779, C8 1.766, O9 1.433, O10 1.436
C8: S7 1.766, H20 1.089, H21 1.087, H22 1.085
O9: S7 1.433
O10: S7 1.436

Double bonds: C1=C2, C4=C5, S7=O9, S7=O10

C4=C5 Z: C2 and S7 on the same side

SMILES: C=C(C)/C=C(/C)S(C)(=O)=O

atom,x (Å),y (Å),z (Å)
C1,3.635,-0.139,-1.470
C2,2.742,0.666,-1.542
C3,1.649,1.631,-1.619
C4,0.392,1.207,-0.920
C5,0.224,0.060,-0.264
C6,-1.070,-0.228,0.384
O7,-2.036,0.496,0.393
O8,-1.046,-1.437,0.981
C9,-2.255,-1.796,1.649
S10,-2.477,-0.994,3.243
H11,4.427,-0.843,-1.412
H12,1.978,2.585,-1.200
H13,1.418,1.833,-2.667
H14,-0.437,1.904,-0.960
H15,1.006,-0.680,-0.182
H16,-2.172,-2.860,1.841
H17,-3.103,-1.583,1.007
H18,-2.873,0.179,2.740

Bonds of each atom but hydrogen, with their lengths:
C1: C2 1.204, H11 1.061
C2: C1 1.204, C3 1.460
C3: C2 1.460, C4 1.499, H12 1.093, H13 1.092
C4: C3 1.499, C5 1.332, H14 1.084
C5: C4 1.332, C6 1.476, H15 1.080
C6: C5 1.476, O7 1.207, O8 1.349
O7: C6 1.207
O8: C6 1.349, C9 1.427
C9: O8 1.427, S10 1.798, H16 1.084, H17 1.085
S10: C9 1.798, H18 1.336

Double bonds: C4=C5, C6=O7
Triple bond: C1#C2

C4=C5 E: C3 and C6 on opposite sides

SMILES: C#CC/C=C/C(=O)OCS

atom,x (Å),y (Å),z (Å)
C1,-0.392,4.475,0.239
O2,0.385,3.294,0.369
C3,-0.337,2.228,0.717
C4,-1.649,2.006,0.983
C5,-1.737,0.598,1.297
C6,-0.482,0.119,1.195
O7,0.053,-1.094,1.412
C8,0.461,-1.809,0.296
C9,0.119,-1.445,-0.998
C10,0.557,-2.238,-2.054
C11,1.322,-3.373,-1.822
C12,1.653,-3.720,-0.514
C13,1.226,-2.940,0.550
O14,0.401,1.105,0.841
H15,-1.144,4.353,-0.542
H16,0.300,5.263,-0.031
H17,-0.881,4.716,1.184
H18,-2.447,2.724,0.963
H19,-2.610,0.031,1.557
H20,-0.475,-0.562,-1.179
H21,0.295,-1.959,-3.065
H22,1.659,-3.982,-2.648
H23,2.251,-4.600,-0.322
H24,1.474,-3.188,1.571

Bonds of each atom but hydrogen, with their lengths:
C1: O2 1.420, H15 1.091, H16 1.083, H17 1.091
O2: C1 1.420, C3 1.334
C3: O2 1.334, C4 1.357, O14 1.349
C4: C3 1.357, C5 1.445, H18 1.074
C5: C4 1.445, C6 1.347, H19 1.073
C6: C5 1.347, O7 1.343, O14 1.370
O7: C6 1.343, C8 1.387
C8: O7 1.387, C9 1.387, C13 1.389
C9: C8 1.387, C10 1.391, H20 1.079
C10: C9 1.391, C11 1.388, H21 1.081
C11: C10 1.388, C12 1.393, H22 1.080
C12: C11 1.393, C13 1.387, H23 1.081
C13: C8 1.389, C12 1.387, H24 1.080
O14: C3 1.349, C6 1.370

Aromatic bonds: C3:C4, C3:O14, C4:C5, C5:C6, C6:O14, C8:C9, C8:C13, C9:C10, C10:C11, C11:C12, C12:C13

SMILES: COc1ccc(Oc2ccccc2)o1

atom,x (Å),y (Å),z (Å)
C1,-0.878,-1.587,-1.811
O2,-1.170,-1.297,-0.459
C3,-0.158,-0.543,0.192
N4,-0.304,-0.687,1.616
C5,-0.242,0.928,-0.199
C6,0.976,1.770,0.147
N7,1.501,1.555,1.376
O8,1.420,2.593,-0.633
H9,-1.667,-2.240,-2.170
H10,0.083,-2.101,-1.901
H11,-0.855,-0.688,-2.431
H12,0.819,-0.952,-0.093
H13,-0.240,-1.665,1.868
H14,-1.230,-0.373,1.884
H15,-1.119,1.362,0.286
H16,-0.378,1.028,-1.272
H17,1.130,0.821,1.958
H18,2.314,2.080,1.641

Bonds of each atom but hydrogen, with their lengths:
C1: O2 1.413, H9 1.085, H10 1.094, H11 1.092
O2: C1 1.413, C3 1.420
C3: O2 1.420, N4 1.439, C5 1.524, H12 1.097
N4: C3 1.439, H13 1.012, H14 1.014
C5: C3 1.524, C6 1.521, H15 1.092, H16 1.086
C6: C5 1.521, N7 1.354, O8 1.218
N7: C6 1.354, H17 1.008, H18 1.003
O8: C6 1.218

Double bond: C6=O8

C3 [C@H]: H12, N4, C5 anticlockwise seen from O2

SMILES: CO[C@H](N)CC(N)=O

atom,x (Å),y (Å),z (Å)
C1,1.357,4.170,1.427
C2,1.929,2.989,1.198
C3,1.370,1.939,0.292
C4,1.011,0.657,1.054
C5,0.499,-0.414,0.147
C6,-0.730,-0.936,0.232
C7,-1.263,-1.959,-0.636
C8,-2.474,-2.583,-0.666
C9,-2.427,-3.513,-1.751
C10,-1.194,-3.384,-2.295
O11,-0.469,-2.444,-1.633
H12,1.794,4.887,2.106
H13,0.432,4.446,0.937
H14,2.855,2.742,1.710
H15,0.482,2.322,-0.214
H16,2.101,1.692,-0.483
H17,0.264,0.887,1.817
H18,1.903,0.301,1.578
H19,1.165,-0.766,-0.633
H20,-1.411,-0.593,1.004
H21,-3.294,-2.397,0.006
H22,-3.202,-4.183,-2.078
H23,-0.699,-3.864,-3.119

Bonds of each atom but hydrogen, with their lengths:
C1: C2 1.332, H12 1.080, H13 1.083
C2: C1 1.332, C3 1.495, H14 1.087
C3: C2 1.495, C4 1.534, H15 1.091, H16 1.094
C4: C3 1.534, C5 1.494, H17 1.092, H18 1.094
C5: C4 1.494, C6 1.338, H19 1.084
C6: C5 1.338, C7 1.444, H20 1.085
C7: C6 1.444, C8 1.363, O11 1.364
C8: C7 1.363, C9 1.430, H21 1.076
C9: C8 1.430, C10 1.354, H22 1.075
C10: C9 1.354, O11 1.359, H23 1.074
O11: C7 1.364, C10 1.359

Double bonds: C1=C2, C5=C6
Aromatic bonds: C7:C8, C7:O11, C8:C9, C9:C10, C10:O11

C5=C6 E: C4 and C7 on opposite sides

SMILES: C=CCC/C=C/c1ccco1

atom,x (Å),y (Å),z (Å)
C1,0.923,1.087,-2.189
C2,0.029,1.291,-1.226
C3,-0.130,0.400,-0.019
N4,0.697,-0.781,-0.097
C5,0.752,-1.538,1.146
C6,1.485,-0.784,2.170
N7,2.033,-0.173,2.984
C8,-1.610,0.061,0.136
O9,-2.084,-1.032,-0.036
O10,-2.336,1.137,0.480
H11,0.985,1.764,-3.028
H12,1.615,0.260,-2.148
H13,-0.646,2.135,-1.269
H14,0.158,0.974,0.867
H15,0.327,-1.389,-0.817
H16,1.287,-2.468,0.961
H17,-0.232,-1.796,1.553
H18,-3.257,0.850,0.532

Bonds of each atom but hydrogen, with their lengths:
C1: C2 1.330, H11 1.080, H12 1.079
C2: C1 1.330, C3 1.509, H13 1.082
C3: C2 1.509, N4 1.444, C8 1.526, H14 1.094
N4: C3 1.444, C5 1.456, H15 1.012
C5: N4 1.456, C6 1.468, H16 1.089, H17 1.096
C6: C5 1.468, N7 1.156
N7: C6 1.156
C8: C3 1.526, O9 1.204, O10 1.343
O9: C8 1.204
O10: C8 1.343, H18 0.966

Double bonds: C1=C2, C8=O9
Triple bond: C6#N7

C3 [C@H]: H14, N4, C8 anticlockwise seen from C2

SMILES: C=C[C@H](NCC#N)C(=O)O